## Calculated heats of reaction (isolated molecules, 298.15 K, ±0.7 kcal/mol)

| reaction | type | reaction enthalpy (kcal/mol) |
| --- | --- | --- |
| CC(=O)C1C=CCCC1C1CC1 + water, O -> CC(=O)C1CC(O)CCC1C1CC1 | addition of water to the C=C bond | -9.8 |
| CC(=O)C1C=CCCC1C1CC1 + hydrogen, [H][H] -> CCCC1CCC=CC1C(C)=O | opening of the three-membered ring with hydrogen | -35.0 |
| CC(=O)C1C=CCCC1C=O + hydrogen, [H][H] -> CC(=O)C1CCCCC1C=O | hydrogenation of the C=C bond | -29.4 |
| CC(=O)C1C=CCCC1C=O + hydrogen, [H][H] -> CC(=O)C1C=CCCC1CO | hydrogenation of the C=O bond | -16.7 |
| CC(=O)C1C=CCCC1CC#N + hydrogen cyanide, C#N -> CC(O)(C#N)C1C=CCCC1CC#N | addition of hydrogen cyanide to the carbonyl group | -8.9 |
| CC(=O)C1C=CCCC1CC#N + hydrogen bromide, Br -> CC(=O)C1CC(Br)CCC1CC#N | addition of hydrogen bromide to the C=C bond | -18.5 |